Geometry and vibrations, computed (gas phase, Å, at the energy minimum)

**N=CCBr, C2H4BrN**

Frequencies (harmonic, cm-1): 96, 263, 436, 609, 785, 918, 1029, 1103, 1135, 1238, 1276, 1413, 1473, 1693, 3072, 3105, 3188, 3472
Zero-point energy: 157 kJ/mol
Entropy at 298.15 K (vibrations below 60 cm^-1 counted as 60): 306.2 J/(mol K)
Rotational constants (GHz): 21.395, 2.000, 1.932

8
N=CCBr C2H4BrN
H 0.019 1.664 -0.481
Br -2.002 0.438 -1.197
C -0.464 0.789 -0.057
H 1.334 -1.772 0.866
H -0.832 0.988 0.942
N 0.707 -0.987 1.030
C 0.430 -0.403 -0.064
H 0.808 -0.718 -1.038

**N=CCOC(F)(F)F, C3H4F3NO**

Frequencies (harmonic, cm-1): 27, 109, 157, 201, 261, 437, 439, 564, 622, 650, 677, 731, 908, 948, 1056, 1127, 1140, 1200, 1246, 1274, 1280, 1322, 1424, 1436, 1507, 1708, 3050, 3100, 3113, 3452
Zero-point energy: 210 kJ/mol
Entropy at 298.15 K (vibrations below 60 cm^-1 counted as 60): 364.9 J/(mol K)
Rotational constants (GHz): 4.303, 1.194, 1.123

12
N=CCOC(F)(F)F C3H4F3NO
H 1.022 -0.262 -1.098
C -0.584 1.657 -0.295
O -0.599 0.358 0.034
F -1.804 2.134 -0.147
C 0.658 -0.308 -0.071
H -1.368 -1.611 0.717
H 1.390 0.171 0.581
C 0.470 -1.739 0.342
H 1.377 -2.338 0.297
N -0.605 -2.288 0.725
F -0.201 1.858 -1.560
F 0.246 2.368 0.474

**N=CCOc1ccccc1, C8H9NO**

Frequencies (harmonic, cm-1): 49, 74, 133, 226, 236, 254, 419, 419, 513, 547, 622, 685, 686, 704, 765, 831, 868, 900, 932, 978, 998, 1016, 1047, 1065, 1102, 1122, 1144, 1172, 1196, 1248, 1266, 1288, 1331, 1360, 1409, 1437, 1492, 1500, 1536, 1639, 1654, 1706, 3000, 3040, 3105, 3187, 3194, 3206, 3214, 3221, 3444
Zero-point energy: 408 kJ/mol
Entropy at 298.15 K (vibrations below 60 cm^-1 counted as 60): 389.7 J/(mol K)
Rotational constants (GHz): 4.283, 0.694, 0.599

19
N=CCOc1ccccc1 C8H9NO
H -0.783 1.385 1.705
N -1.347 -1.206 3.443
O -0.445 -0.515 0.960
C 0.592 0.990 -0.651
H 1.093 0.378 -3.956
H -0.702 -2.122 -0.959
H 0.801 0.693 2.087
H 1.460 2.124 -2.243
H -0.708 0.603 4.101
C -0.261 0.456 1.960
C 0.988 1.190 -1.974
C 0.171 -0.986 -2.569
H 0.764 1.765 0.078
C 0.783 0.213 -2.935
C -0.227 -1.200 -1.260
H 0.006 -1.757 -3.307
H -1.363 -1.723 2.563
C -0.805 -0.076 3.256
C -0.017 -0.210 -0.300